**Bond dissociation enthalpies (computed, isolated molecules, 298.15 K, ±0.5 kcal/mol)**

COC(=O)COCSC:

{"bond": "C-O", "radicals_formed": "C[O] + CSCOC[C]=O", "bond_dissociation_enthalpy_kcal_per_mol": 99.2}
{"bond": "C-H", "radicals_formed": "[CH2]OC(=O)COCSC + [H]", "bond_dissociation_enthalpy_kcal_per_mol": 99.2}
{"bond": "C-H", "radicals_formed": "[CH2]SCOCC(=O)OC + [H]", "bond_dissociation_enthalpy_kcal_per_mol": 96.3}
{"bond": "C-H", "radicals_formed": "COC(=O)CO[CH]SC + [H]", "bond_dissociation_enthalpy_kcal_per_mol": 93.9}
{"bond": "C-H", "radicals_formed": "COC(=O)[CH]OCSC + [H]", "bond_dissociation_enthalpy_kcal_per_mol": 89.0}
{"bond": "C-C", "radicals_formed": "CO[C]=O + [CH2]OCSC", "bond_dissociation_enthalpy_kcal_per_mol": 88.7}
{"bond": "C-O", "radicals_formed": "[CH3] + CSCOCC([O])=O", "bond_dissociation_enthalpy_kcal_per_mol": 88.6}
{"bond": "C-O", "radicals_formed": "COC(=O)C[O] + [CH2]SC", "bond_dissociation_enthalpy_kcal_per_mol": 81.1}
{"bond": "C-O", "radicals_formed": "[CH2]C(=O)OC + CSC[O]", "bond_dissociation_enthalpy_kcal_per_mol": 78.6}
{"bond": "C-S", "radicals_formed": "COC(=O)COC[S] + [CH3]", "bond_dissociation_enthalpy_kcal_per_mol": 73.8}
{"bond": "C-S", "radicals_formed": "[CH2]OCC(=O)OC + C[S]", "bond_dissociation_enthalpy_kcal_per_mol": 72.4}

CC(=S)OC[N+](=O)[O-]:

{"bond": "C-H", "radicals_formed": "CC(=S)O[CH][N+](=O)[O-] + [H]", "bond_dissociation_enthalpy_kcal_per_mol": 97.8}
{"bond": "C-C", "radicals_formed": "[CH3] + O=[N+]([O-])CO[C]=S", "bond_dissociation_enthalpy_kcal_per_mol": 93.7}
{"bond": "C-O", "radicals_formed": "C[C]=S + [O]C[N+](=O)[O-]", "bond_dissociation_enthalpy_kcal_per_mol": 93.3}
{"bond": "C-H", "radicals_formed": "[CH2]C(=S)OC[N+](=O)[O-] + [H]", "bond_dissociation_enthalpy_kcal_per_mol": 90.5}
{"bond": "C-O", "radicals_formed": "CC([O])=S + [CH2][N+](=O)[O-]", "bond_dissociation_enthalpy_kcal_per_mol": 61.5}
{"bond": "C-N", "radicals_formed": "[CH2]OC(C)=S + O=[N+][O-]", "bond_dissociation_enthalpy_kcal_per_mol": 57.6}